# Calculated reaction enthalpies from bond strengths (gas phase, 298.15 K, bond dissociation enthalpies in kcal/mol, ±0.6 kcal/mol)

C#CC(Br)CCOc1ccccc1 + ClCl -> C#CC(Br)CCOc1ccccc1Cl + Cl; broken C-H in C#CC(Br)CCOc1ccccc1 112.7, Cl-Cl in ClCl 57.8; formed C-Cl in C#CC(Br)CCOc1ccccc1Cl 95.7, H-Cl in Cl 103.0; ΔH 170.5 - 198.7 = -28.2 kcal/mol

COc1cscc1CN + ClCl -> COc1cscc1C(N)Cl + Cl; broken C-H in COc1cscc1CN 81.4, Cl-Cl in ClCl 57.8; formed C-Cl in COc1cscc1C(N)Cl 69.9, H-Cl in Cl 103.0; ΔH 139.2 - 172.9 = -33.7 kcal/mol